# Deprotonation enthalpies, calculated (isolated molecules, 298.15 K, from a machine-learned potential, ±2 kJ/mol)

## CC(=O)C1CCN(c2ccccc2)C1

{"ion_formed": "[CH2-]C(=O)C1CCN(c2ccccc2)C1", "atom": "C", "deprotonation_enthalpy_kj_per_mol": 1497.4}
{"ion_formed": "CC(=O)[C-]1CCN(c2ccccc2)C1", "atom": "C", "deprotonation_enthalpy_kj_per_mol": 1501.2}

## CSCC(C)C(N)=O

{"ion_formed": "CSCC(C)C([NH-])=O", "atom": "N", "deprotonation_enthalpy_kj_per_mol": 1490.9}
{"ion_formed": "CSC[C-](C)C(N)=O", "atom": "C", "deprotonation_enthalpy_kj_per_mol": 1534.3}